Reaction enthalpies from bond strengths (calculated, isolated molecules, 298.15 K, bond dissociation enthalpies in kJ/mol, ±2 kJ/mol):

COC(=O)CC(C)CCl + BrBr -> COC(=O)CBr + CC(Br)CCl
Broken: C-C in COC(=O)CC(C)CCl 352.9, Br-Br in BrBr 192.5
Formed: C-Br in COC(=O)CBr 262.8, C-Br in CC(Br)CCl 290.2
ΔH = 545.4 - 553.0 = -7.6 kJ/mol